**Conformers (calculated, gas phase, atoms numbered as in the SMILES, hydrogens last, machine-learned potential, ±0.004 eV)**

FC(F)(F)c1ccc(C/N=C\c2cccs2)cc1

conformer: shape | ΔE (eV)
- 1: F1-C2-C5-C6 32°; C7-C8-C9-N10 168°; C8-C9-N10-C11 -86°; N10-C11-C12-C13 -174° | 0.000
- 2: F1-C2-C5-C6 -99°; C7-C8-C9-N10 -7°; C8-C9-N10-C11 -176°; N10-C11-C12-C13 -5° | 0.010

CSC(=O)CCC(=O)CC#N

- 1: C1-S2-C3-O4 -2°; S2-C3-C5-C6 173°; C3-C5-C6-C7 65°; C5-C6-C7-O8 39°; C6-C7-C9-C10 -44° | 0.000
- 2: C1-S2-C3-O4 1°; S2-C3-C5-C6 -177°; C3-C5-C6-C7 -65°; C5-C6-C7-O8 -42°; C6-C7-C9-C10 173° | 0.050

O=C(Nc1nccc2ccccc12)C(F)(F)Oc1cncs1

- 1: O1-C2-N3-C4 11°; C2-N3-C4-N5 125°; O1-C2-C14-F15 -24°; C2-C14-O17-C18 -47°; C14-O17-C18-C19 114° | 0.000
- 2: O1-C2-N3-C4 14°; C2-N3-C4-N5 126°; O1-C2-C14-F15 -176°; C2-C14-O17-C18 -53°; C14-O17-C18-C19 -78° | 0.020
- 3: O1-C2-N3-C4 12°; C2-N3-C4-N5 125°; O1-C2-C14-F15 -35°; C2-C14-O17-C18 177°; C14-O17-C18-C19 84° | 0.029
- 4: O1-C2-N3-C4 -11°; C2-N3-C4-N5 -125°; O1-C2-C14-F15 162°; C2-C14-O17-C18 176°; C14-O17-C18-C19 -90° | 0.044
- 5: O1-C2-N3-C4 14°; C2-N3-C4-N5 125°; O1-C2-C14-F15 172°; C2-C14-O17-C18 176°; C14-O17-C18-C19 88° | 0.058